Computed bonds broken and formed (gas phase, 298.15 K, bond dissociation enthalpies in kcal/mol, from a machine-learned potential, ±0.4 kcal/mol):

CS(=O)(=O)COCS + hydrogen fluoride (F) → FCS + CS(=O)(=O)CO; broken C-O in CS(=O)(=O)COCS 83.1, F-H in hydrogen fluoride (F) 136.3; formed C-F in FCS 105.6, O-H in CS(=O)(=O)CO 109.6; ΔH 219.4 - 215.2 = 4.2 kcal/mol

CSCOCBr + methane (C) → CCOCSC + hydrogen bromide (Br); broken C-Br in CSCOCBr 69.9, C-H in methane (C) 104.7; formed C-C in CCOCSC 88.0, Br-H in hydrogen bromide (Br) 87.2; ΔH 174.6 - 175.2 = -0.6 kcal/mol

CSCOCCN + chloromethane (CCl) → dimethyl sulfide (CSC) + NCCOCCl; broken S-C in CSCOCCN 71.1, C-Cl in chloromethane (CCl) 83.6; formed S-C in dimethyl sulfide (CSC) 72.8, C-Cl in NCCOCCl 83.7; ΔH 154.7 - 156.5 = -1.8 kcal/mol

CSCOCCO + hydrogen ([H][H]) → ethanol (CCO) + CSCO; broken C-O in CSCOCCO 86.6, H-H in hydrogen ([H][H]) 104.1; formed C-H in ethanol (CCO) 101.9, O-H in CSCO 104.6; ΔH 190.7 - 206.5 = -15.8 kcal/mol

CSCOCF + hydrogen bromide (Br) → bromomethane (CBr) + FCOCS; broken C-S in CSCOCF 74.3, Br-H in hydrogen bromide (Br) 87.2; formed C-Br in bromomethane (CBr) 70.2, S-H in FCOCS 87.2; ΔH 161.5 - 157.4 = 4.1 kcal/mol